A relaxed molecule, calculated positions (Å). Atoms in no particular order

atom	x (Å)	y (Å)	z (Å)
H1	-5.200	1.225	2.391
H2	-5.320	2.467	1.156
H3	4.182	-0.002	-2.234
C4	3.770	-0.442	-1.326
H5	4.841	-3.121	0.195
C6	-3.357	1.635	1.384
C7	-3.441	0.630	0.300
C8	1.365	-0.079	-0.729
H9	-4.441	0.327	0.017
H10	2.004	-1.372	-2.259
H11	3.950	0.251	-0.495
H12	-2.634	-0.648	-1.132
C13	-0.055	-0.293	-0.896
C14	-2.399	0.074	-0.355
H15	-0.707	1.024	0.625
C16	-0.993	0.324	-0.146
C17	4.218	-2.235	0.120
H18	3.167	-2.521	0.210
O19	4.493	-1.643	-1.132
H20	-0.363	-0.991	-1.669
C21	2.301	-0.675	-1.483
O22	-2.308	2.085	1.807
H23	-4.523	2.842	2.706
H24	4.462	-1.550	0.939
H25	1.670	0.610	0.052
C26	-4.682	2.079	1.952

Bonds of each atom but hydrogen, with their lengths:
C4: H3 1.090, H11 1.097, O19 1.415, C21 1.496
C6: C7 1.481, O22 1.217, C26 1.508
C7: C6 1.481, H9 1.083, C14 1.351
C8: C13 1.446, C21 1.342, H25 1.085
C13: C8 1.446, C16 1.350, H20 1.086
C14: C7 1.351, H12 1.086, C16 1.443
C16: C13 1.350, C14 1.443, H15 1.080
C17: H5 1.086, H18 1.093, O19 1.412, H24 1.095
O19: C4 1.415, C17 1.412
C21: C4 1.496, C8 1.342, H10 1.085
O22: C6 1.217
C26: H1 1.091, H2 1.091, C6 1.508, H23 1.084

Double bonds: C6=O22, C7=C14, C8=C21, C13=C16

SMILES: COC/C=C/C=C/C=C\C(C)=O

Atoms in the order of the SMILES: C17, O19, C4, C21, C8, C13, C16, C14, C7, C6, C26, O22